# Conformers (computed, isolated molecules, atoms numbered as in the SMILES, hydrogens last, machine-learned potential, ±0.4 kJ/mol)

## O=C(O[C@H]1CC[C@@H]2CC[C@H]2C1)[C@@H]1CC[C@H]2CCCCCC[C@@H]21

conformer,shape,relative energy (kJ/mol)
1,O1-C2-O3-C4 2°; C2-O3-C4-C5 83°; O1-C2-C12-C13 16°; O3 on C4 equatorial; C8 on C7 equatorial; C9 on C10 equatorial,0.0
2,O1-C2-O3-C4 1°; C2-O3-C4-C5 86°; O1-C2-C12-C13 20°; O3 on C4 equatorial; C8 on C7 equatorial; C9 on C10 equatorial,0.3
3,O1-C2-O3-C4 1°; C2-O3-C4-C5 153°; O1-C2-C12-C13 13°; O3 on C4 equatorial; C8 on C7 equatorial; C9 on C10 equatorial,0.8
4,O1-C2-O3-C4 -2°; C2-O3-C4-C5 83°; O1-C2-C12-C13 -165°; O3 on C4 equatorial; C8 on C7 equatorial; C9 on C10 equatorial,4.6
5,O1-C2-O3-C4 2°; C2-O3-C4-C5 152°; O1-C2-C12-C13 29°; O3 on C4 equatorial; C8 on C7 equatorial; C9 on C10 equatorial,4.7

## O=C(O[C@H]1CC[C@H]2CC[C@H]3CCCC[C@]23C1)c1cccc(Br)c1

conformer,shape,relative energy (kJ/mol)
1,O1-C2-O3-C4 -1°; C2-O3-C4-C5 160°; O1-C2-C17-C18 -176°; O3 on C4 equatorial; C8 on C7 axial; C14 on C15 axial; C10 on C15 equatorial; C9 on C10 equatorial; C16 on C15 axial; C7 on C15 equatorial,0.0
2,O1-C2-O3-C4 -1°; C2-O3-C4-C5 158°; O1-C2-C17-C18 176°; O3 on C4 equatorial; C8 on C7 axial; C14 on C15 axial; C10 on C15 equatorial; C9 on C10 equatorial; C16 on C15 axial; C7 on C15 equatorial,0.0
3,O1-C2-O3-C4 0°; C2-O3-C4-C5 83°; O1-C2-C17-C18 -1°; O3 on C4 equatorial; C8 on C7 axial; C14 on C15 axial; C10 on C15 equatorial; C9 on C10 equatorial; C16 on C15 axial; C7 on C15 equatorial,1.3
4,O1-C2-O3-C4 0°; C2-O3-C4-C5 81°; O1-C2-C17-C18 176°; O3 on C4 equatorial; C8 on C7 axial; C14 on C15 axial; C10 on C15 equatorial; C9 on C10 equatorial; C16 on C15 axial; C7 on C15 equatorial,2.1
5,O1-C2-O3-C4 0°; C2-O3-C4-C5 -64°; O1-C2-C17-C18 -178°; O3 on C4 equatorial; C8 on C7 axial; C14 on C15 axial; C10 on C15 equatorial; C9 on C10 equatorial; C16 on C15 axial; C7 on C15 equatorial,12.4

## O=C(O[C@H]1CC[C@H]2CC[C@H]3CCCC[C@@]23C1)c1cccc(Br)c1

conformer,shape,relative energy (kJ/mol)
1,O1-C2-O3-C4 -4°; C2-O3-C4-C5 158°; O1-C2-C17-C18 -2°; O3 on C4 axial; C8 on C7 equatorial; C14 on C15 axial; C10 on C15 equatorial; C9 on C10 axial; C16 on C15 axial; C7 on C15 equatorial,0.0
2,O1-C2-O3-C4 -3°; C2-O3-C4-C5 82°; O1-C2-C17-C18 -4°; O3 on C4 axial; C8 on C7 equatorial; C14 on C15 axial; C10 on C15 equatorial; C9 on C10 axial; C16 on C15 axial; C7 on C15 equatorial,0.4
3,O1-C2-O3-C4 -5°; C2-O3-C4-C5 160°; O1-C2-C17-C18 178°; O3 on C4 axial; C8 on C7 equatorial; C14 on C15 axial; C10 on C15 equatorial; C9 on C10 axial; C16 on C15 axial; C7 on C15 equatorial,1.0
4,O1-C2-O3-C4 -2°; C2-O3-C4-C5 157°; O1-C2-C17-C18 -3°,19.0
5,O1-C2-O3-C4 2°; C2-O3-C4-C5 86°; O1-C2-C17-C18 6°,19.5